**Reaction enthalpies from bond strengths, calculated (gas phase, 298.15 K, bond dissociation enthalpies in kJ/mol, ±2 kJ/mol)**

CN(C)c1cc(S(C)(=O)=O)no1 + chloromethane (CCl) -> trimethylamine (CN(C)C) + CS(=O)(=O)c1cc(Cl)on1: ΔH 55 kJ/mol
  broken: N-C in CN(C)c1cc(S(C)(=O)=O)no1 452, C-Cl in chloromethane (CCl) 350
  formed: N-C in trimethylamine (CN(C)C) 330, C-Cl in CS(=O)(=O)c1cc(Cl)on1 417